**Calculated isomers (isolated molecules, 298.15 K)**

C9H16O (±0.5 kcal/mol)

isomer	ΔH relative to the lowest isomer listed (kcal/mol)
CC[C@H]1CC[C@H](CC)C1=O	0.0
CC(C)[C@H]1CCC[C@@H]1C=O	7.3
CC(=O)C/C=C/CC(C)C	15.2
C=C[C@H]1CC[C@@H](CCO)C1	22.5
CC(C)/C=C/[C@H]1C[C@H]1CO	38.6

C12H23N3Si (±0.7 kcal/mol)

isomer	ΔH relative to the lowest isomer listed (kcal/mol)
C[Si](C)(C)[C@H]1CC[C@H](Cc2ncc[nH]2)CN1	0.0
CN(c1cc[nH]n1)[C@H]1CCC[C@@H]1[Si](C)(C)C	18.6

C7H11NO (±0.19 kcal/mol)

isomer	ΔH relative to the lowest isomer listed (kcal/mol)
C=C(C)/C=N/CC(C)=O	0.0
C=C(C)/C=N\CC(C)=O	7.3

C8H12ClNO (±0.2 kcal/mol)

isomer	ΔH relative to the lowest isomer listed (kcal/mol)
NC(=O)[C@H]1C=CCC[C@@H]1CCl	0.0
NC(=O)[C@H]1C=CCC[C@H]1CCl	0.5

C5H6BNO2 (±0.4 kcal/mol)

isomer	ΔH relative to the lowest isomer listed (kcal/mol)
N#CC[C@H]1C=C1B(O)O	0.0
N#CCC1=C[C@H]1B(O)O	7.7

C14H18BrN (±0.3 kcal/mol)

isomer	ΔH relative to the lowest isomer listed (kcal/mol)
Br/C(=C\C1CCCC1)[C@H]1CCc2cc[nH]c21	0.0
Br/C(=C/C1CCCC1)[C@H]1CCc2cc[nH]c21	2.0

C9H15BrO3S (±0.2 kcal/mol)

isomer	ΔH relative to the lowest isomer listed (kcal/mol)
CCOC[C@H]1[C@H]2O[C@H](OC)S[C@H](Br)[C@@H]12	0.0
CCOC[C@H]1[C@H]2O[C@H](OC)S[C@@H](Br)[C@@H]12	0.9
CCOC[C@H]1[C@H]2O[C@@H](OC)S[C@@H](Br)[C@H]12	23.3

C9H11NOS (±0.2 kcal/mol)

isomer	ΔH relative to the lowest isomer listed (kcal/mol)
C=C(C)C/C(=N\O)c1cccs1	0.0
C=C(C)C/C(=N/O)c1cccs1	1.6